# Electron affinities of radicals (calculated, gas phase, 298.15 K, ±0.02 eV)

radical,anion,electron affinity (eV)
C[SiH2]c1ccc([NH])cc1,C[SiH2]c1ccc([NH-])cc1,1.961
[CH2]C(=O)NCC(C)CNC(C)=O,[CH2-]C(=O)NCC(C)CNC(C)=O,2.125
CS(=O)(=O)[C]1CCc2nocc2C1,CS(=O)(=O)[C-]1CCc2nocc2C1,2.220
[CH2]S(=O)(=O)C1CCc2nocc2C1,[CH2-]S(=O)(=O)C1CCc2nocc2C1,2.584
CCC(C[C](C(=O)OC)c1nn[nH]c1OC)c1nnncc1O,CCC(C[C-](C(=O)OC)c1nn[nH]c1OC)c1nnncc1O,2.636
CC(=O)[N]CC(C)CNC(C)=O,CC(=O)[N-]CC(C)CNC(C)=O,3.253
CCC(CC(C(=O)OC)c1nn[nH]c1OC)c1nnncc1[O],CCC(CC(C(=O)OC)c1nn[nH]c1OC)c1nnncc1[O-],3.767
O=C([N]C[N+](=O)[O-])c1cccc(C(F)(F)F)c1,O=C([N-]C[N+](=O)[O-])c1cccc(C(F)(F)F)c1,3.962